Tautomers (computed, isolated molecules, 298.15 K, from a machine-learned potential, ±0.02 eV)

tautomer A: tautomer B; ΔH (A to B) (eV); ΔG (A to B) (eV); B at equilibrium (%)
- C#CCC(N)(O)CC(C)=O: C#CCC(N)(O)C=C(C)O; 0.349; 0.373; <1
- C#CCC(N)(O)CC(C)=O: C#CCC(N)(O)CC(=C)O; 0.423; 0.469; <1
- COC(CCC(=O)O)OC: COC(CC=C(O)O)OC; 0.905; 0.933; <1